One bond to hydrogen stretched or pressed, calculated positions (pm) and forces (nN, ±0.014). Atoms in the order of the SMILES, hydrogens last

molecule,bond,relaxed length (pm),length (pm),"force on H, away from its neighbour (nN)",energy above the relaxed shape (zJ)
COCCOCOCOc1ccccc1,C14–H30,108.1,99.5,6.237,25
C=CC[C@H](C=C)S/C=C/N(C)C,C11–H26,108.8,141.4,-7.285,161
CC(=O)N[C@H]1COC(=O)[C@@H]1Oc1ccccc1,C17–H30,108.2,99.6,6.163,24
C=CO[C@H](/C=C/c1ccncc1)CC,C11–H23,108.1,129.7,-6.577,87

## COCCOCOCOc1ccccc1

C1: at (485.6, 123.3, -1.0); force (0.027, 0.014, 0.033)
O2: at (502.5, -17.1, 6.1); force (-0.005, 0.009, 0.008)
C3: at (408.9, -89.9, -69.8); force (-0.012, -0.013, -0.002)
C4: at (279.1, -117.2, 2.3); force (-0.003, -0.003, 0.003)
O5: at (203.8, 3.0, 11.9); force (-0.013, -0.001, -0.002)
C6: at (85.8, -12.3, 84.2); force (0.000, 0.019, 0.011)
O7: at (-8.1, -94.6, 18.5); force (0.004, -0.008, 0.016)
C8: at (-61.0, -35.6, -97.0); force (0.027, 0.016, -0.017)
O9: at (-143.5, 74.6, -69.7); force (0.039, -0.023, -0.016)
C10: at (-269.2, 49.1, -21.1); force (-0.072, 0.017, 0.007)
C11: at (-310.2, -74.1, 29.1); force (0.051, 0.034, -0.026)
C12: at (-441.3, -88.5, 74.0); force (-0.096, -0.044, 0.052)
C13: at (-530.3, 18.0, 70.6); force (0.182, -0.062, -0.053)
C14: at (-487.3, 141.0, 21.4); force (3.725, -4.673, 0.215)
C15: at (-357.5, 156.8, -24.3); force (0.110, -0.114, -0.003)
H16: at (392.8, 155.3, 46.1); force (0.010, 0.002, -0.011)
H17: at (485.8, 157.0, -105.1); force (0.000, -0.006, -0.007)
H18: at (570.4, 167.4, 50.7); force (-0.023, -0.007, -0.013)
H19: at (455.6, -185.9, -92.0); force (-0.007, 0.004, -0.008)
H20: at (388.1, -39.0, -164.5); force (0.002, -0.004, 0.002)
H21: at (300.1, -155.5, 102.7); force (0.000, 0.000, -0.004)
H22: at (222.2, -192.8, -52.6); force (0.012, 0.001, 0.005)
H23: at (104.3, -61.3, 180.0); force (-0.004, -0.002, -0.015)
H24: at (45.4, 87.7, 98.5); force (0.004, -0.010, 0.000)
H25: at (-116.9, -113.9, -148.1); force (-0.004, -0.003, 0.001)
H26: at (18.5, 3.6, -160.1); force (-0.005, -0.004, 0.006)
H27: at (-241.1, -156.7, 36.1); force (-0.003, 0.000, -0.004)
H28: at (-473.1, -184.2, 113.0); force (0.021, 0.018, -0.013)
H29: at (-631.5, 5.6, 105.9); force (-0.028, 0.003, 0.015)
H30: at (-549.9, 218.3, 18.4); force (-3.932, 4.838, -0.184)
H31: at (-322.7, 251.2, -63.8); force (-0.009, 0.003, 0.006)

## C=CC[C@H](C=C)S/C=C/N(C)C

C1: at (-384.3, 61.1, 258.9); force (-0.024, -0.016, -0.007)
C2: at (-301.0, 67.0, 155.1); force (0.018, 0.007, 0.003)
C3: at (-159.8, 17.3, 158.0); force (-0.015, 0.009, 0.028)
C4: at (-58.4, 129.1, 131.6); force (0.011, 0.007, 0.041)
C5: at (-73.5, 189.0, -4.3); force (0.013, -0.009, -0.032)
C6: at (-103.5, 316.8, -27.1); force (-0.015, 0.022, -0.081)
S7: at (113.6, 71.0, 158.0); force (-0.014, -0.016, -0.018)
C8: at (125.7, -63.5, 46.0); force (-0.030, -0.047, 0.026)
C9: at (185.0, -46.3, -73.9); force (-0.013, 0.080, 0.094)
N10: at (199.3, -140.3, -172.9); force (0.235, 0.643, -0.163)
C11: at (313.5, -125.8, -260.8); force (0.707, 5.655, -1.003)
C12: at (162.6, -276.5, -141.7); force (0.095, -0.090, -0.087)
H13: at (-353.6, 17.5, 353.1); force (0.008, 0.007, 0.001)
H14: at (-485.3, 98.9, 252.2); force (0.015, 0.000, 0.008)
H15: at (-334.9, 112.0, 62.5); force (-0.002, -0.004, -0.001)
H16: at (-146.0, -59.6, 81.5); force (-0.003, -0.014, -0.016)
H17: at (-138.1, -28.3, 254.7); force (-0.003, 0.010, -0.019)
H18: at (-70.1, 207.1, 207.2); force (0.002, -0.010, 0.003)
H19: at (-58.4, 121.1, -87.7); force (0.001, 0.004, 0.005)
H20: at (-119.1, 386.1, 54.4); force (-0.006, 0.027, 0.035)
H21: at (-112.7, 355.5, -127.7); force (0.008, -0.031, 0.041)
H22: at (88.2, -159.7, 78.0); force (0.010, -0.007, 0.009)
H23: at (224.3, 51.5, -99.0); force (-0.015, -0.051, -0.024)
H24: at (405.2, -166.9, -217.1); force (0.082, 0.522, -0.033)
H25: at (293.9, -177.0, -354.8); force (0.012, 0.373, -0.137)
H26: at (334.5, 11.4, -287.9); force (-1.047, -7.081, 1.353)
H27: at (226.4, -319.4, -63.5); force (0.001, 0.001, -0.003)
H28: at (171.7, -337.0, -231.6); force (-0.021, -0.026, -0.006)
H29: at (59.3, -280.1, -107.6); force (-0.006, 0.033, -0.018)

## CC(=O)N[C@H]1COC(=O)[C@@H]1Oc1ccccc1

C1: at (-268.7, 273.0, 179.8); force (0.009, 0.017, 0.035)
C2: at (-186.6, 181.0, 93.5); force (-0.043, -0.065, -0.044)
O3: at (-230.1, 75.6, 50.3); force (0.036, 0.015, 0.002)
N4: at (-59.9, 222.2, 65.9); force (0.039, 0.060, 0.033)
C5: at (31.1, 140.4, -11.6); force (-0.036, -0.013, -0.039)
C6: at (157.9, 219.2, -39.7); force (0.011, -0.035, -0.002)
O7: at (232.8, 212.4, 83.0); force (0.020, -0.006, 0.029)
C8: at (196.5, 101.5, 153.1); force (-0.008, 0.021, -0.014)
O9: at (244.4, 72.5, 258.3); force (-0.004, 0.008, -0.013)
C10: at (88.1, 27.4, 74.3); force (-0.057, -0.028, 0.045)
O11: at (158.8, -67.1, -2.9); force (0.007, -0.028, -0.020)
C12: at (87.6, -169.2, -61.6); force (0.102, -0.061, -0.040)
C13: at (165.4, -267.1, -123.0); force (0.013, 0.007, 0.012)
C14: at (103.7, -374.3, -185.3); force (0.077, -0.055, -0.030)
C15: at (-35.3, -384.5, -186.7); force (-0.092, -0.038, -0.017)
C16: at (-111.3, -286.2, -125.3); force (0.051, -0.015, -0.009)
C17: at (-51.0, -177.3, -62.1); force (3.358, -4.204, -2.530)
H18: at (-220.0, 368.4, 199.2); force (-0.003, -0.010, -0.005)
H19: at (-288.2, 223.1, 274.6); force (0.000, -0.001, -0.008)
H20: at (-364.2, 290.2, 130.9); force (-0.004, 0.001, -0.006)
H21: at (-25.5, 306.7, 108.1); force (-0.010, -0.038, -0.015)
H22: at (-18.4, 103.7, -101.3); force (0.007, -0.003, 0.012)
H23: at (215.8, 173.5, -119.7); force (0.003, -0.003, 0.003)
H24: at (140.0, 324.0, -61.9); force (-0.005, 0.033, -0.004)
H25: at (15.1, -19.1, 140.4); force (0.013, 0.014, -0.023)
H26: at (273.0, -257.9, -119.9); force (0.002, 0.008, -0.002)
H27: at (164.3, -450.5, -232.4); force (-0.030, 0.041, 0.018)
H28: at (-83.3, -468.4, -235.2); force (0.024, 0.032, 0.014)
H29: at (-219.3, -292.6, -126.0); force (0.034, 0.007, 0.006)
H30: at (-108.0, -107.2, -20.3); force (-3.514, 4.338, 2.611)

## C=CO[C@H](/C=C/c1ccncc1)CC

C1: at (-109.2, 40.8, 286.7); force (-0.062, -0.067, -0.086)
C2: at (-196.2, -21.3, 207.0); force (0.088, 0.057, 0.077)
O3: at (-170.5, -105.7, 103.9); force (-0.015, -0.011, -0.020)
C4: at (-35.7, -145.5, 83.3); force (-0.008, 0.011, -0.022)
C5: at (44.8, -42.2, 10.2); force (0.062, -0.036, 0.020)
C6: at (-5.3, 68.7, -44.6); force (-0.057, 0.044, -0.027)
C7: at (71.0, 168.8, -119.7); force (0.110, 0.052, -0.053)
C8: at (209.9, 165.6, -135.2); force (0.024, 0.049, -0.018)
C9: at (272.4, 265.3, -208.5); force (-0.065, -0.098, 0.072)
N10: at (208.2, 367.1, -267.1); force (-0.567, 0.266, -0.097)
C11: at (75.7, 370.1, -251.8); force (-2.343, 4.447, -2.632)
C12: at (3.9, 275.0, -180.2); force (-0.279, 0.318, -0.149)
C13: at (-40.4, -276.1, 5.0); force (0.008, 0.005, 0.013)
C14: at (-103.3, -389.7, 84.1); force (-0.005, 0.015, -0.025)
H15: at (-148.0, 103.7, 365.0); force (-0.016, 0.020, 0.045)
H16: at (-2.3, 33.2, 275.7); force (0.023, -0.001, -0.009)
H17: at (-302.9, -8.6, 218.6); force (-0.035, -0.006, -0.005)
H18: at (10.2, -164.5, 181.1); force (0.014, -0.001, 0.008)
H19: at (150.4, -65.5, 1.0); force (-0.021, 0.002, 0.005)
H20: at (-111.3, 88.4, -33.8); force (0.012, -0.013, -0.001)
H21: at (269.7, 87.5, -90.6); force (0.008, -0.010, -0.002)
H22: at (379.9, 263.8, -220.8); force (0.005, 0.016, -0.016)
H23: at (14.0, 469.0, -308.7); force (3.089, -5.028, 2.904)
H24: at (-103.6, 283.6, -171.6); force (0.037, -0.012, -0.005)
H25: at (-95.7, -257.3, -87.2); force (0.005, -0.015, 0.010)
H26: at (61.8, -301.9, -23.8); force (-0.014, -0.006, 0.003)
H27: at (-46.0, -410.3, 174.5); force (0.002, -0.006, 0.019)
H28: at (-106.5, -481.0, 24.9); force (-0.004, 0.000, 0.001)
H29: at (-205.0, -364.6, 113.5); force (0.002, 0.008, -0.009)